Computed conformers (isolated molecules, atoms numbered as in the SMILES, hydrogens last, machine-learned potential, ±0.1 kcal/mol)

Cc1ccc(CC(=O)C(=O)CC(C)C)cc1

| conformer | shape | relative energy (kcal/mol) |
| --- | --- | --- |
| 1 | C4-C5-C6-C7 71°; C5-C6-C7-O8 -110°; C6-C7-C9-O10 28°; C7-C9-C11-C12 66°; C9-C11-C12-C13 60° | 0.00 |
| 2 | C4-C5-C6-C7 -97°; C5-C6-C7-O8 -105°; C6-C7-C9-O10 24°; C7-C9-C11-C12 167°; C9-C11-C12-C13 -68° | 1.16 |
| 3 | C4-C5-C6-C7 100°; C5-C6-C7-O8 106°; C6-C7-C9-O10 -25°; C7-C9-C11-C12 -165°; C9-C11-C12-C13 -169° | 1.16 |
| 4 | C4-C5-C6-C7 -77°; C5-C6-C7-O8 106°; C6-C7-C9-O10 -24°; C7-C9-C11-C12 -166°; C9-C11-C12-C13 68° | 1.19 |
| 5 | C4-C5-C6-C7 80°; C5-C6-C7-O8 -104°; C6-C7-C9-O10 22°; C7-C9-C11-C12 -170°; C9-C11-C12-C13 69° | 1.30 |

Cc1ccc(CC(=O)C(=O)CCCl)cc1

| conformer | shape | relative energy (kcal/mol) |
| --- | --- | --- |
| 1 | C4-C5-C6-C7 -77°; C5-C6-C7-O8 103°; C6-C7-C9-O10 -19°; C7-C9-C11-C12 -179°; C9-C11-C12-Cl13 179° | 0.00 |
| 2 | C4-C5-C6-C7 75°; C5-C6-C7-O8 -103°; C6-C7-C9-O10 15°; C7-C9-C11-C12 179°; C9-C11-C12-Cl13 179° | 0.01 |
| 3 | C4-C5-C6-C7 84°; C5-C6-C7-O8 -106°; C6-C7-C9-O10 31°; C7-C9-C11-C12 162°; C9-C11-C12-Cl13 -69° | 0.08 |
| 4 | C4-C5-C6-C7 -81°; C5-C6-C7-O8 107°; C6-C7-C9-O10 -33°; C7-C9-C11-C12 -161°; C9-C11-C12-Cl13 69° | 0.11 |
| 5 | C4-C5-C6-C7 100°; C5-C6-C7-O8 101°; C6-C7-C9-O10 -18°; C7-C9-C11-C12 165°; C9-C11-C12-Cl13 -73° | 0.23 |

Cc1ccc(CC(=O)C(=O)CCl)cc1

| conformer | shape | relative energy (kcal/mol) |
| --- | --- | --- |
| 1 | C4-C5-C6-C7 -76°; C5-C6-C7-O8 109°; C6-C7-C9-O10 -33°; C7-C9-C11-Cl12 -70° | 0.00 |
| 2 | C4-C5-C6-C7 -80°; C5-C6-C7-O8 103°; C6-C7-C9-O10 -20°; C7-C9-C11-Cl12 -180° | 0.22 |
| 3 | C4-C5-C6-C7 99°; C5-C6-C7-O8 103°; C6-C7-C9-O10 -19°; C7-C9-C11-Cl12 178° | 0.23 |
| 4 | C4-C5-C6-C7 -94°; C5-C6-C7-O8 -98°; C6-C7-C9-O10 15°; C7-C9-C11-Cl12 -178° | 0.28 |

N#CCC(=O)C(=O)CC1CC1

| conformer | shape | relative energy (kcal/mol) |
| --- | --- | --- |
| 1 | C2-C3-C4-O5 118°; C3-C4-C6-O7 -32°; C4-C6-C8-C9 -75°; C6-C8-C9-C10 155° | 0.00 |
| 2 | C2-C3-C4-O5 3°; C3-C4-C6-O7 -10°; C4-C6-C8-C9 -84°; C6-C8-C9-C10 84° | 0.03 |
| 3 | C2-C3-C4-O5 2°; C3-C4-C6-O7 -5°; C4-C6-C8-C9 -70°; C6-C8-C9-C10 -74° | 0.20 |
| 4 | C2-C3-C4-O5 0°; C3-C4-C6-O7 1°; C4-C6-C8-C9 -172°; C6-C8-C9-C10 87° | 0.32 |

N#CCC(=O)C(=O)CCc1ccccc1

| conformer | shape | relative energy (kcal/mol) |
| --- | --- | --- |
| 1 | C2-C3-C4-O5 4°; C3-C4-C6-O7 -35°; C4-C6-C8-C9 -98°; C6-C8-C9-C10 46°; C8-C9-C10-C11 -114° | 0.00 |
| 2 | C2-C3-C4-O5 9°; C3-C4-C6-O7 -37°; C4-C6-C8-C9 -43°; C6-C8-C9-C10 -36°; C8-C9-C10-C11 -53° | 0.15 |
| 3 | C2-C3-C4-O5 129°; C3-C4-C6-O7 -13°; C4-C6-C8-C9 -94°; C6-C8-C9-C10 60°; C8-C9-C10-C11 -95° | 0.49 |
| 4 | C2-C3-C4-O5 0°; C3-C4-C6-O7 -2°; C4-C6-C8-C9 -166°; C6-C8-C9-C10 73°; C8-C9-C10-C11 -100° | 1.06 |

N#CCC(=O)C(=O)Cc1ccc(Cl)cc1

| conformer | shape | relative energy (kcal/mol) |
| --- | --- | --- |
| 1 | C2-C3-C4-O5 0°; C3-C4-C6-O7 10°; C4-C6-C8-C9 79°; C6-C8-C9-C10 80° | 0.00 |
| 2 | C2-C3-C4-O5 1°; C3-C4-C6-O7 11°; C4-C6-C8-C9 77°; C6-C8-C9-C10 77° | 0.00 |
| 3 | C2-C3-C4-O5 124°; C3-C4-C6-O7 -28°; C4-C6-C8-C9 -64°; C6-C8-C9-C10 -64° | 0.23 |
| 4 | C2-C3-C4-O5 -109°; C3-C4-C6-O7 6°; C4-C6-C8-C9 -84°; C6-C8-C9-C10 -79° | 0.93 |